Computed forces (kcal/mol/Å, ±0.2) and positions (Å), distorted molecules. Atoms in the order of the SMILES, hydrogens last

C#C[C@H](C=O)CC(C)(C)C

Energy above the relaxed shape: 26.2 kcal/mol

atom	Fx (kcal/mol/Å)	Fy (kcal/mol/Å)	Fz (kcal/mol/Å)	x (Å)	y (Å)	z (Å)
C1	-7.3	-19.7	-20.9	0.914	3.196	0.645
C2	50.7	47.5	44.9	0.283	2.331	0.030
C3	-30.3	-21.5	-3.8	-0.530	1.338	-0.594
C4	7.6	32.7	-6.4	-1.797	2.069	-1.027
O5	-19.3	-9.2	0.7	-2.903	1.647	-0.898
C6	0.3	59.9	38.9	-0.827	0.018	0.206
C7	-29.5	-3.5	39.6	0.270	-1.055	0.164
C8	4.8	28.3	-107.8	-0.252	-2.172	1.215
C9	-30.4	-45.3	50.0	1.605	-0.511	0.660
C10	112.6	44.9	32.5	0.360	-1.600	-1.257
H11	-21.8	-20.1	-10.4	1.599	3.937	1.083
H12	18.7	-3.5	-19.1	-0.144	1.063	-1.551
H13	0.2	-27.1	10.8	-1.625	3.111	-1.491
H14	-0.6	-5.7	-1.6	-1.790	-0.337	-0.148
H15	8.6	-30.6	-35.3	-1.018	0.464	1.272
H16	33.2	-38.1	2.8	0.438	-2.944	1.213
H17	-9.2	1.1	11.4	-1.176	-2.563	0.807
H18	-14.0	26.2	63.3	-0.283	-1.734	2.128
H19	7.1	-10.8	0.2	2.307	-1.324	0.747
H20	25.1	51.2	-39.7	2.011	0.151	0.004
H21	-0.5	1.1	-14.8	1.516	-0.087	1.679
H22	-20.4	8.6	-15.9	1.132	-2.408	-1.188
H23	-68.6	-30.8	-34.0	-0.565	-1.874	-1.535
H24	-16.8	-35.5	14.8	0.788	-0.748	-1.908

Bond to hydrogen, length, relaxed length, force on H away from its neighbour:
C1–H11 1.100 1.062 -31.3
C3–H12 1.068 1.097 24.8
C4–H13 1.154 1.103 -28.8
C6–H14 1.086 1.090 2.9
C6–H15 1.171 1.093 -45.2
C8–H16 1.035 1.091 50.5
C8–H17 1.083 1.090 3.2
C8–H18 1.013 1.090 68.8
C9–H19 1.078 1.091 12.8
C9–H20 1.017 1.089 69.0
C9–H21 1.107 1.091 -13.2
C10–H22 1.120 1.092 -21.3
C10–H23 1.004 1.090 81.0
C10–H24 1.155 1.091 -40.8

C[Si](C)(C)/C=N/CC(N)=O

Energy above the relaxed shape: 7.7 kcal/mol

atom	Fx (kcal/mol/Å)	Fy (kcal/mol/Å)	Fz (kcal/mol/Å)	x (Å)	y (Å)	z (Å)
C1	28.2	40.3	-12.4	-1.046	-1.388	-2.308
Si2	-0.8	7.0	9.8	-1.246	-0.678	-0.598
C3	17.6	-23.6	31.4	-3.004	-0.040	-0.370
C4	25.2	-6.0	2.7	-0.843	-1.945	0.708
C5	-12.6	-27.7	12.2	-0.038	0.806	-0.388
N6	-12.0	4.4	-20.5	0.743	0.845	0.632
C7	-21.4	-16.1	-22.0	1.588	2.024	0.723
C8	58.6	-23.7	40.3	2.952	1.687	1.106
N9	-51.0	4.5	-19.5	3.145	0.442	1.664
O10	0.1	7.2	-9.2	3.856	2.498	1.056
H11	-14.4	-20.2	-6.6	-1.733	-2.178	-2.462
H12	4.1	-21.5	15.7	-1.240	-0.574	-3.068
H13	-17.3	2.5	0.4	0.001	-1.739	-2.455
H14	3.5	-2.0	-2.7	-3.175	0.355	0.637
H15	-4.7	-8.3	-1.8	-3.721	-0.833	-0.522
H16	-9.3	33.1	-30.1	-3.228	0.718	-1.045
H17	-26.8	4.7	1.7	0.224	-2.297	0.574
H18	6.1	5.5	-1.4	-1.522	-2.810	0.690
H19	-2.2	-1.4	-4.3	-0.876	-1.497	1.708
H20	5.1	8.3	-2.5	-0.067	1.610	-1.123
H21	-2.3	6.2	-5.1	1.635	2.582	-0.204
H22	-7.2	18.6	18.4	1.181	2.633	1.488
H23	13.0	0.2	2.0	4.032	0.136	1.977
H24	20.4	7.7	3.6	2.326	-0.176	1.640

Bond to hydrogen, length, relaxed length, force on H away from its neighbour:
C1–H11 1.058 1.090 25.4
C1–H12 1.130 1.092 -26.7
C1–H13 1.114 1.091 -17.1
C3–H14 1.095 1.090 -3.8
C3–H15 1.080 1.092 9.5
C3–H16 1.039 1.091 45.7
C4–H17 1.132 1.090 -26.9
C4–H18 1.100 1.090 -8.1
C4–H19 1.096 1.091 -4.4
C5–H20 1.090 1.103 7.7
C7–H21 1.083 1.092 7.5
C7–H22 1.059 1.093 26.8
N9–H23 0.989 1.003 12.2
N9–H24 1.026 1.003 -21.0